**Computed geometry of Fc1cccc(/C=C/C2CCCCC2)c1, C14H17F (gas phase, Å, at the energy minimum)**

Rotational constants (GHz): 1.621, 0.207, 0.198

32
C14H17F
H 0.614 -1.784 1.893
H 1.358 2.485 0.969
C 0.953 2.170 -1.143
H 1.648 4.477 -3.545
C -1.877 -1.183 0.844
C -2.475 -2.583 0.932
H -1.757 -0.773 1.853
C 1.057 2.759 -2.406
C 0.382 0.823 -1.032
H -1.411 -3.218 2.688
C -0.508 -1.198 0.156
H 0.720 2.208 -3.273
H -1.959 -4.545 1.677
H -0.275 -3.972 -0.039
H 1.396 -2.191 0.373
H 2.429 5.753 -1.543
C 0.431 -2.166 0.882
C 0.078 0.176 0.099
H -0.645 -1.559 -0.870
C 1.912 4.159 -0.212
C 1.580 4.039 -2.560
H 0.251 0.653 1.060
H 0.183 0.327 -1.977
C 1.398 2.893 -0.030
H -3.441 -2.547 1.439
C -0.166 -3.566 0.971
F 2.337 4.840 0.867
C -1.531 -3.541 1.649
H 0.514 -4.230 1.506
C 2.016 4.760 -1.456
H -2.662 -2.955 -0.079
H -2.549 -0.511 0.307